Calculated vibrations of O=C(/C=C(/O)B(O)O)CCl, C4H6BClO4 (isolated molecules, harmonic):

Vibrational wavenumbers, cm⁻¹: 31, 52, 108, 137, 197, 225, 263, 353, 367, 380, 466, 507, 561, 594, 630, 669, 721, 725, 811, 884, 930, 940, 972, 1021, 1122, 1160, 1209, 1275, 1286, 1305, 1397, 1452, 1472, 1504, 1647, 1707, 3090, 3177, 3181, 3375, 3756, 3869
Zero-point energy: 3.070 eV
Entropy at 298.15 K (vibrations below 60 cm^-1 counted as 60): 421.4 J/(mol K)
Rotational constants (GHz): 2.206, 0.567, 0.472